Calculated reaction enthalpies from bond strengths (isolated molecules, 298.15 K, bond dissociation enthalpies in kcal/mol, from a machine-learned potential, ±0.6 kcal/mol):

NC(=O)c1cc(C(F)(F)F)[nH]n1 + hydrogen peroxide, OO → NC(=O)O + Oc1cc(C(F)(F)F)[nH]n1; broken C-C in NC(=O)c1cc(C(F)(F)F)[nH]n1 108.5, O-O in hydrogen peroxide, OO 50.1; formed C-O in NC(=O)O 109.2, C-O in Oc1cc(C(F)(F)F)[nH]n1 118.1; ΔH 158.6 - 227.3 = -68.7 kcal/mol

CC#CCC=S + hydrogen peroxide, OO → CC#CO + OCC=S; broken C-C in CC#CCC=S 103.3, O-O in hydrogen peroxide, OO 50.1; formed C-O in CC#CO 120.5, C-O in OCC=S 76.5; ΔH 153.4 - 197.0 = -43.6 kcal/mol

CSc1cccc(CCC(C)=O)c1 + hydrogen, [H][H] → 2-butanone, CCC(C)=O + methylthiobenzene, CSc1ccccc1; broken C-C in CSc1cccc(CCC(C)=O)c1 103.7, H-H in hydrogen, [H][H] 104.1; formed C-H in 2-butanone, CCC(C)=O 101.7, C-H in methylthiobenzene, CSc1ccccc1 111.5; ΔH 207.8 - 213.2 = -5.4 kcal/mol

(2-oxopropyl)benzene, CC(=O)Cc1ccccc1 + hydrogen peroxide, OO → acetic acid, CC(=O)O + benzyl alcohol, OCc1ccccc1; broken C-C in (2-oxopropyl)benzene, CC(=O)Cc1ccccc1 71.1, O-O in hydrogen peroxide, OO 50.1; formed C-O in acetic acid, CC(=O)O 109.3, C-O in benzyl alcohol, OCc1ccccc1 81.3; ΔH 121.2 - 190.6 = -69.4 kcal/mol

CS(=O)(=O)COC(=O)c1cccc(O)c1 + hydrogen chloride, Cl → CS(=O)(=O)COC(=O)c1cccc(Cl)c1 + water, O; broken C-O in CS(=O)(=O)COC(=O)c1cccc(O)c1 112.1, Cl-H in hydrogen chloride, Cl 103.0; formed C-Cl in CS(=O)(=O)COC(=O)c1cccc(Cl)c1 96.5, O-H in water, O 118.6; ΔH 215.1 - 215.1 = 0.0 kcal/mol

C=COC(C=Cc1ccc(F)cc1)C(=C)C + chlorine, ClCl → C=COC(C=Cc1ccc(F)cc1Cl)C(=C)C + hydrogen chloride, Cl; broken C-H in C=COC(C=Cc1ccc(F)cc1)C(=C)C 112.3, Cl-Cl in chlorine, ClCl 57.8; formed C-Cl in C=COC(C=Cc1ccc(F)cc1Cl)C(=C)C 95.0, H-Cl in hydrogen chloride, Cl 103.0; ΔH 170.1 - 198.0 = -27.9 kcal/mol

C=CCNC=C + hydrogen, [H][H] → ethylene, C=C + C=CNC; broken C-C in C=CCNC=C 91.6, H-H in hydrogen, [H][H] 104.1; formed C-H in ethylene, C=C 110.5, C-H in C=CNC 91.8; ΔH 195.7 - 202.3 = -6.6 kcal/mol